Computed vibrations (gas phase, harmonic)

**CP(C)[C@]1(O)[C@H](S)[C@H](C(=O)Oc2nnsn2)C[C@]1(Cl)NN, C9H15ClN5O3PS2**

Harmonic vibrations (cm^-1): 2, 24, 36, 55, 63, 87, 101, 117, 132, 152, 170, 194, 198, 201, 224, 233, 242, 257, 262, 282, 305, 319, 333, 346, 368, 381, 395, 417, 437, 444, 464, 497, 517, 555, 581, 599, 617, 682, 693, 704, 712, 728, 734, 754, 799, 818, 836, 852, 874, 883, 891, 911, 939, 953, 961, 973, 976, 1017, 1046, 1051, 1090, 1097, 1138, 1174, 1214, 1218, 1237, 1240, 1272, 1290, 1309, 1316, 1324, 1328, 1342, 1354, 1357, 1390, 1464, 1472, 1483, 1487, 1489, 1506, 1532, 1686, 1836, 2673, 3033, 3036, 3085, 3090, 3113, 3120, 3124, 3131, 3138, 3153, 3439, 3536, 3550, 3757
Zero-point energy: 164.4 kcal/mol
Entropy at 298.15 K (vibrations below 60 cm^-1 counted as 60): 651.8 J/(mol K)
Rotational constants (GHz): 0.501, 0.117, 0.110

**CP(C)[C@]1(O)[C@@H](S)[C@H](C(=O)Oc2nnsn2)C[C@@]1(Cl)NN, C9H15ClN5O3PS2**

Harmonic vibrations (cm^-1): 15, 23, 31, 46, 68, 80, 83, 118, 128, 136, 150, 163, 177, 185, 206, 223, 231, 252, 255, 282, 291, 300, 314, 322, 340, 341, 358, 402, 423, 441, 480, 496, 552, 565, 598, 603, 635, 686, 695, 704, 724, 732, 763, 801, 827, 837, 848, 874, 885, 887, 895, 916, 938, 951, 977, 988, 1008, 1013, 1033, 1051, 1113, 1120, 1131, 1154, 1179, 1211, 1218, 1253, 1274, 1285, 1306, 1315, 1329, 1335, 1357, 1359, 1377, 1388, 1462, 1475, 1477, 1487, 1488, 1505, 1506, 1671, 1840, 2701, 3036, 3042, 3092, 3104, 3112, 3118, 3128, 3149, 3153, 3162, 3445, 3465, 3592, 3726
Zero-point energy: 164.4 kcal/mol
Entropy at 298.15 K (vibrations below 60 cm^-1 counted as 60): 662.7 J/(mol K)
Rotational constants (GHz): 0.430, 0.125, 0.112

**CP(C)[C@]1(O)CCC[C@H]1O, C7H15O2P**

Harmonic vibrations (cm^-1): 57, 73, 126, 140, 174, 185, 224, 231, 276, 281, 332, 352, 390, 417, 435, 526, 580, 659, 689, 718, 735, 804, 824, 871, 874, 908, 931, 956, 969, 1007, 1029, 1038, 1084, 1117, 1136, 1212, 1236, 1254, 1289, 1307, 1311, 1323, 1329, 1338, 1366, 1391, 1419, 1466, 1471, 1478, 1482, 1486, 1493, 1517, 3013, 3030, 3034, 3058, 3072, 3080, 3109, 3117, 3119, 3121, 3122, 3135, 3144, 3744, 3787
Zero-point energy: 135.8 kcal/mol
Entropy at 298.15 K (vibrations below 60 cm^-1 counted as 60): 445.7 J/(mol K)
Rotational constants (GHz): 1.702, 0.882, 0.816

**CP(C)[C@]1(O)CCN[C@]1(C(=O)Nc1ccn[nH]1)C(C)(C)C, C14H25N4O2P**

Harmonic vibrations (cm^-1): 34, 54, 62, 80, 104, 118, 128, 152, 162, 172, 189, 190, 210, 222, 244, 250, 261, 285, 288, 302, 322, 325, 336, 340, 347, 362, 372, 383, 398, 415, 422, 434, 496, 568, 592, 605, 638, 670, 691, 701, 716, 723, 731, 746, 767, 775, 826, 837, 846, 852, 885, 889, 909, 925, 933, 949, 955, 962, 964, 973, 993, 1002, 1043, 1049, 1057, 1061, 1070, 1087, 1112, 1124, 1143, 1173, 1224, 1242, 1253, 1255, 1264, 1270, 1274, 1307, 1314, 1320, 1330, 1345, 1358, 1375, 1397, 1404, 1432, 1434, 1458, 1459, 1469, 1473, 1481, 1484, 1490, 1502, 1509, 1512, 1515, 1524, 1533, 1539, 1563, 1648, 1702, 3028, 3034, 3036, 3036, 3042, 3046, 3059, 3088, 3100, 3110, 3112, 3114, 3115, 3117, 3121, 3126, 3142, 3145, 3161, 3253, 3272, 3520, 3521, 3649, 3769
Zero-point energy: 246.4 kcal/mol
Entropy at 298.15 K (vibrations below 60 cm^-1 counted as 60): 631.7 J/(mol K)
Rotational constants (GHz): 0.527, 0.195, 0.180